Enthalpies of homolysis, calculated (isolated molecules, 298.15 K, from a machine-learned potential, ±0.019 eV):

CCC1=CC1

| bond | radicals formed | enthalpy of homolysis (eV) |
| --- | --- | --- |
| C-C | methyl radical, [CH3] + [CH2]C1=CC1 | 3.226 |
| C-H | C[CH]C1=CC1 + hydrogen atom, [H] | 3.624 |
| C-H | CCC1=C[CH]1 + hydrogen atom, [H] | 4.298 |
| C-C | ethyl radical, [CH2]C + [C]1=CC1 | 4.388 |
| C-H | [CH2]CC1=CC1 + hydrogen atom, [H] | 4.421 |
| C-H | CCC1=[C]C1 + hydrogen atom, [H] | 4.703 |

CCC1=CC1CCl

| bond | radicals formed | enthalpy of homolysis (eV) |
| --- | --- | --- |
| C-C | methyl radical, [CH3] + [CH2]C1=CC1CCl | 3.274 |
| C-Cl | [CH2]C1C=C1CC + chlorine atom, [Cl] | 3.535 |
| C-H | C[CH]C1=CC1CCl + hydrogen atom, [H] | 3.657 |
| C-C | CCC1=C[CH]1 + [CH2]Cl | 3.884 |
| C-H | CCC1=CC1[CH]Cl + hydrogen atom, [H] | 4.089 |
| C-H | CCC1=C[C]1CCl + hydrogen atom, [H] | 4.185 |
| C-C | ethyl radical, [CH2]C + ClCC1[C]=C1 | 4.407 |
| C-H | [CH2]CC1=CC1CCl + hydrogen atom, [H] | 4.420 |
| C-H | CCC1=[C]C1CCl + hydrogen atom, [H] | 4.673 |

CCC1=CC1[SiH3]

| bond | radicals formed | enthalpy of homolysis (eV) |
| --- | --- | --- |
| C-C | methyl radical, [CH3] + [CH2]C1=CC1[SiH3] | 3.166 |
| C-H | C[CH]C1=CC1[SiH3] + hydrogen atom, [H] | 3.556 |
| C-Si | CCC1=C[CH]1 + [SiH3] | 3.639 |
| C-H | CCC1=C[C]1[SiH3] + hydrogen atom, [H] | 3.913 |
| Si-H | CCC1=CC1[SiH2] + hydrogen atom, [H] | 3.946 |
| C-C | ethyl radical, [CH2]C + [SiH3]C1[C]=C1 | 4.406 |
| C-H | [CH2]CC1=CC1[SiH3] + hydrogen atom, [H] | 4.426 |
| C-H | CCC1=[C]C1[SiH3] + hydrogen atom, [H] | 4.673 |

CCC1C=C1CN

| bond | radicals formed | enthalpy of homolysis (eV) |
| --- | --- | --- |
| C-N | [CH2]C1=CC1CC + amino radical, [NH2] | 3.041 |
| C-H | CCC1C=C1[CH]N + hydrogen atom, [H] | 3.332 |
| C-C | methyl radical, [CH3] + [CH2]C1C=C1CN | 3.683 |
| C-C | ethyl radical, [CH2]C + NCC1=C[CH]1 | 3.841 |
| C-C | CCC1[C]=C1 + [CH2]N | 4.021 |
| C-H | C[CH]C1C=C1CN + hydrogen atom, [H] | 4.111 |
| C-H | CC[C]1C=C1CN + hydrogen atom, [H] | 4.261 |
| N-H | CCC1C=C1C[NH] + hydrogen atom, [H] | 4.387 |
| C-H | [CH2]CC1C=C1CN + hydrogen atom, [H] | 4.394 |
| C-H | CCC1[C]=C1CN + hydrogen atom, [H] | 4.655 |

CN(C)C1=CC1

| bond | radicals formed | enthalpy of homolysis (eV) |
| --- | --- | --- |
| C-N | methyl radical, [CH3] + C[N]C1=CC1 | 2.968 |
| C-H | [CH2]N(C)C1=CC1 + hydrogen atom, [H] | 3.997 |
| C-H | CN(C)C1=C[CH]1 + hydrogen atom, [H] | 4.081 |
| C-N | C[N]C + [C]1=CC1 | 4.161 |
| C-H | CN(C)C1=[C]C1 + hydrogen atom, [H] | 4.821 |

CN(C)C1C=C1C(C)(C)C

| bond | radicals formed | enthalpy of homolysis (eV) |
| --- | --- | --- |
| C-C | C[C](C)C1=CC1N(C)C + methyl radical, [CH3] | 3.183 |
| C-N | methyl radical, [CH3] + C[N]C1C=C1C(C)(C)C | 3.227 |
| C-N | C[N]C + CC(C)(C)C1=C[CH]1 | 3.573 |
| C-H | [CH2]N(C)C1C=C1C(C)(C)C + hydrogen atom, [H] | 3.989 |
| C-C | CN(C)C1[C]=C1 + tert-butyl radical, C[C](C)C | 4.011 |
| C-H | CN(C)[C]1C=C1C(C)(C)C + hydrogen atom, [H] | 4.190 |
| C-H | CN(C)C1[C]=C1C(C)(C)C + hydrogen atom, [H] | 4.400 |
| C-H | [CH2]C(C)(C)C1=CC1N(C)C + hydrogen atom, [H] | 4.451 |

COC(=O)C1C=C1

| bond | radicals formed | enthalpy of homolysis (eV) |
| --- | --- | --- |
| C-O | methyl radical, [CH3] + [O]C(=O)C1C=C1 | 3.740 |
| C-C | CO[C]=O + [CH]1C=C1 | 4.157 |
| C-H | COC(=O)[C]1C=C1 + hydrogen atom, [H] | 4.266 |
| C-H | [CH2]OC(=O)C1C=C1 + hydrogen atom, [H] | 4.271 |
| C-O | methoxy radical, C[O] + O=[C]C1C=C1 | 4.306 |
| C-H | COC(=O)C1[C]=C1 + hydrogen atom, [H] | 4.786 |

COC(=O)C1C=C1C(F)(F)F

| bond | radicals formed | enthalpy of homolysis (eV) |
| --- | --- | --- |
| C-O | methyl radical, [CH3] + [O]C(=O)C1C=C1C(F)(F)F | 3.839 |
| C-C | CO[C]=O + FC(F)(F)C1=C[CH]1 | 4.171 |
| C-H | [CH2]OC(=O)C1C=C1C(F)(F)F + hydrogen atom, [H] | 4.319 |
| C-H | COC(=O)[C]1C=C1C(F)(F)F + hydrogen atom, [H] | 4.368 |
| C-O | methoxy radical, C[O] + O=[C]C1C=C1C(F)(F)F | 4.376 |
| C-C | COC(=O)C1[C]=C1 + F[C](F)F | 4.569 |
| C-F | COC(=O)C1C=C1[C](F)F + fluorine atom, [F] | 4.920 |
| C-H | COC(=O)C1[C]=C1C(F)(F)F + hydrogen atom, [H] | 4.926 |